Conformers of FC(F)(F)N1CCN(Cl)CC1 (calculated, isolated molecules, atoms numbered as in the SMILES, hydrogens last, from a machine-learned potential, ±0.004 eV):

| conformer | shape | ΔE (eV) |
| --- | --- | --- |
| 1 | F1-C2-N5-C6 176°; C2 on N5 equatorial; Cl9 on N8 equatorial | 0.000 |
| 2 | F1-C2-N5-C6 -56°; C2 on N5 equatorial; Cl9 on N8 axial | 0.053 |
| 3 | F1-C2-N5-C6 67°; C2 on N5 axial; Cl9 on N8 equatorial | 0.078 |

19
FC(F)(F)N1CCN(Cl)CC1 conformer 1, 0.000 eV
F -2.247 -2.074 -0.410
C -2.069 -0.909 0.211
F -2.194 -1.163 1.535
F -3.082 -0.105 -0.110
N -0.845 -0.335 -0.149
C -0.628 0.990 0.435
C 0.611 1.602 -0.188
N 1.747 0.725 0.101
Cl 3.175 1.437 -0.597
C 1.537 -0.582 -0.524
C 0.304 -1.209 0.097
H -1.487 1.619 0.217
H -0.499 0.927 1.521
H 0.809 2.574 0.258
H 0.467 1.724 -1.268
H 2.408 -1.201 -0.321
H 1.405 -0.490 -1.608
H 0.467 -1.355 1.170
H 0.121 -2.174 -0.368

19
FC(F)(F)N1CCN(Cl)CC1 conformer 2, 0.053 eV
F -1.785 -1.022 2.246
C -1.520 0.111 1.597
F -0.925 0.931 2.495
F -2.678 0.689 1.276
N -0.754 -0.138 0.452
C 0.495 -0.854 0.732
C 1.121 -1.265 -0.587
N 1.352 -0.156 -1.521
Cl 2.620 0.872 -0.875
C 0.127 0.638 -1.667
C -0.507 1.062 -0.355
H 0.269 -1.743 1.315
H 1.190 -0.228 1.302
H 2.068 -1.772 -0.420
H 0.447 -1.944 -1.112
H -0.566 -0.005 -2.212
H 0.355 1.506 -2.280
H -1.456 1.552 -0.557
H 0.147 1.766 0.171

19
FC(F)(F)N1CCN(Cl)CC1 conformer 3, 0.078 eV
F 0.575 -1.803 1.219
C 0.633 -1.914 -0.136
F 1.890 -2.261 -0.414
F -0.163 -2.938 -0.446
N 0.267 -0.771 -0.844
C 1.160 0.379 -0.718
C 0.844 1.251 0.491
N -0.555 1.671 0.386
Cl -0.913 2.699 1.750
C -1.436 0.502 0.456
C -1.138 -0.378 -0.752
H 2.189 0.034 -0.674
H 1.040 0.974 -1.624
H 1.028 0.707 1.424
H 1.469 2.141 0.473
H -1.289 -0.051 1.390
H -2.466 0.849 0.410
H -1.372 0.177 -1.661
H -1.761 -1.268 -0.730